**Heats of reaction (calculated, isolated molecules, 298.15 K, ±0.6 kcal/mol)**

| reaction | type | ΔH (kcal/mol) | ΔG (kcal/mol) |
| --- | --- | --- | --- |
| O=[N+]([O-])C1CCC1CO + hydrogen ([H][H]) -> CC(CO)C(C)[N+](=O)[O-] | opening of the four-membered ring with hydrogen | -33.7 | -26.8 |
| O=[N+]([O-])C1CCC1CO -> O=CC1CCC1[N+](=O)[O-] + hydrogen ([H][H]) | loss of hydrogen from the alcohol | 19.6 | 10.1 |
| O=[N+]([O-])C1CCC1CO + methane (C) -> CC1CCC1[N+](=O)[O-] + methanol (CO) | exchange of groups with methane | 6.5 | 4.0 |
| O=[N+]([O-])C1CCC1CO + chlorine (ClCl) -> O=[N+]([O-])C1(Cl)CCC1CO + hydrogen chloride (Cl) | chlorination of a saturated carbon | -25.4 | -24.6 |
| OB(O)C1CCC1F + chlorine (ClCl) -> OB(O)C1C(F)CC1Cl + hydrogen chloride (Cl) | chlorination of a saturated carbon | -30.1 | -29.6 |
| OB(O)C1CCC1F + hydrogen ([H][H]) -> CC(F)C(C)B(O)O | opening of the four-membered ring with hydrogen | -34.9 | -27.6 |
| OB(O)C1CCC1F + hydrogen ([H][H]) -> CCC(F)CB(O)O | opening of the four-membered ring with hydrogen | -35.8 | -28.6 |
| OB(O)C1CCC1F + chlorine (ClCl) -> OB(O)C1CCC1(F)Cl + hydrogen chloride (Cl) | chlorination of a saturated carbon | -31.2 | -30.9 |